Geometry (calculated, gas phase, Å, at the energy minimum)

**C#CN1C[C@@H]1[S@@](C)=O, C5H7NOS**

Rotational constants (GHz): 3.758, 1.138, 0.973

15
C#CN1C[C@@H]1[S@@](C)=O
C 0.894 -2.019 0.468
C -1.596 0.574 -0.946
C 0.155 0.524 0.677
C 0.365 1.735 -0.140
S 1.597 -0.484 1.075
H 1.652 -2.786 0.598
N -0.255 0.533 -0.731
H 0.650 -1.881 -0.583
H 0.007 -2.260 1.053
H 1.363 1.919 -0.511
C -2.779 0.572 -1.172
H -0.281 2.582 0.041
O 2.667 -0.092 0.133
H -3.817 0.565 -1.393
H -0.623 0.517 1.430

**COC(=O)[C@H]1C[C@H]2CC[C@H]2C1, C9H14O2**

Rotational constants (GHz): 1.920, 0.861, 0.847

25
COC(=O)[C@H]1C[C@H]2CC[C@H]2C1
C 1.255 0.055 -1.294
C 1.336 1.403 -0.508
H -0.789 2.101 -0.436
H -0.222 0.495 -2.915
C -0.141 0.466 -1.830
H -3.174 -1.177 0.404
H 0.699 1.719 1.570
H 1.105 -0.941 1.911
H 2.000 -0.092 -2.073
H 2.298 -1.381 -0.075
H -2.965 -1.475 2.136
C -0.004 1.847 -1.145
H -2.891 -2.842 0.987
C -2.664 -1.793 1.141
H -0.956 -0.149 -1.448
C 1.271 -1.058 -0.254
H 0.691 -1.932 -0.548
C -0.767 -0.434 1.162
O -1.475 0.505 1.427
H 2.309 1.018 1.377
C 1.294 1.027 0.976
O -1.246 -1.679 0.988
H 2.180 2.052 -0.734
C 0.741 -0.402 1.035
H 0.115 2.665 -1.853

**CC(C)(C)c1cccc(/C=C\C(N)=O)c1, C13H17NO**

Rotational constants (GHz): 0.834, 0.457, 0.342

32
CC(C)(C)c1cccc(/C=C\C(N)=O)c1
C -1.020 0.046 2.618
H 2.215 0.000 -2.552
H -0.235 -1.785 -1.911
C -1.492 0.227 1.315
H 0.635 -2.996 -0.968
C 2.850 -1.491 -0.399
H 0.652 0.616 -2.020
C 0.752 -2.100 -1.578
C -2.844 0.768 1.094
C 1.459 -0.995 -0.785
C -2.350 2.204 -0.935
C 1.616 0.245 -1.674
H -0.600 3.194 -1.176
C 0.618 -0.633 0.435
H -1.652 0.302 3.458
H 3.408 -0.734 0.152
C 0.258 -0.447 2.826
H -1.067 -0.039 -0.759
C -0.674 -0.136 0.245
C 1.073 -0.778 1.745
H 1.339 -2.359 -2.460
H -4.269 1.862 0.016
H 2.064 -1.160 1.939
H 0.628 -0.579 3.834
H 2.800 -2.395 0.208
H 3.411 -1.727 -1.303
C -3.224 1.604 0.119
H -3.604 0.435 1.791
H 2.118 1.047 -1.130
O -2.636 2.122 -2.115
N -1.271 2.902 -0.487
H -0.958 2.779 0.458

**N/C=C/C=C/c1ccncc1, C9H10N2**

Rotational constants (GHz): 4.845, 0.385, 0.357

21
N/C=C/C=C/c1ccncc1
C 0.782 -0.668 -3.294
H -0.275 -0.792 -3.494
C 1.195 -0.369 -2.049
H 1.324 0.699 2.828
N -1.925 0.637 3.706
H -2.151 -0.105 0.434
C -1.658 0.140 1.364
H 2.255 -0.250 -1.848
C 0.272 -0.208 -0.955
C -0.598 0.757 3.778
C -0.266 0.267 1.440
H 2.550 -0.592 -4.294
C -2.424 0.331 2.503
C 0.636 0.090 0.307
H 1.692 0.216 0.523
H -3.501 0.234 2.450
N 1.603 -0.922 -4.379
H -0.779 -0.339 -1.190
C 0.256 0.586 2.696
H -0.195 1.003 4.752
H 1.205 -0.715 -5.278

**N/C=C\C=C/c1ccncc1, C9H10N2**

Rotational constants (GHz): 3.376, 0.501, 0.448

21
N/C=C\C=C/c1ccncc1
H -1.771 -1.595 2.295
N -0.441 3.173 -2.505
H 1.283 -0.891 -0.634
H 1.449 3.093 -1.648
C 0.110 -2.591 2.541
C 0.259 1.583 -0.796
N 1.354 -2.832 2.115
H -0.190 -3.106 3.445
C -0.375 -1.070 0.738
C 0.483 2.607 -1.644
H 2.730 -2.422 0.647
C 0.919 -1.334 0.281
C 1.728 -2.207 0.996
H -0.054 3.700 -3.266
C -1.028 0.941 -0.641
C -0.777 -1.742 1.896
H -1.202 2.584 -2.794
H -1.878 1.458 -1.075
H 1.080 1.273 -0.168
H -2.361 -0.445 0.161
C -1.316 -0.178 0.055

**N/C=C\C=C\c1ccncc1, C9H10N2**

Rotational constants (GHz): 3.658, 0.441, 0.393

21
N/C=C\C=C\c1ccncc1
C 1.237 2.084 -2.208
C -0.444 -0.487 0.974
N 1.635 1.546 -3.367
H -0.426 0.572 1.210
C 0.711 1.359 -1.151
H 0.911 -1.658 -2.636
C 1.504 0.223 -3.477
H -2.194 0.399 4.403
H -1.800 -1.793 3.852
C -1.452 -1.029 3.171
C 0.988 -0.591 -2.477
C 0.029 -0.889 -0.222
H 1.829 -0.211 -4.414
C -0.963 -1.393 1.968
H -1.463 1.009 3.033
N -1.501 0.252 3.692
C 0.571 -0.029 -1.269
H 0.012 -1.950 -0.450
H 1.348 3.157 -2.123
H 0.422 1.878 -0.248
H -0.952 -2.449 1.738